Bond strengths of CC(=O)c1cc(S(C)(=O)=O)oc1N(C)C (computed, gas phase, 298.15 K, ±0.6 kcal/mol)

| bond | radicals formed | bond dissociation enthalpy (kcal/mol) |
| --- | --- | --- |
| C-H | CC(=O)c1[c]c(S(C)(=O)=O)oc1N(C)C + hydrogen atom ([H]) | 120.5 |
| C-N | CC(=O)c1[c]oc(S(C)(=O)=O)c1 + C[N]C | 107.0 |
| C-C | acetyl radical (C[C]=O) + CN(C)c1[c]cc(S(C)(=O)=O)o1 | 105.4 |
| C-H | [CH2]S(=O)(=O)c1cc(C(C)=O)c(N(C)C)o1 + hydrogen atom ([H]) | 103.1 |
| C-H | [CH2]C(=O)c1cc(S(C)(=O)=O)oc1N(C)C + hydrogen atom ([H]) | 97.8 |
| C-H | [CH2]N(C)c1oc(S(C)(=O)=O)cc1C(C)=O + hydrogen atom ([H]) | 92.3 |
| C-S | CC(=O)c1c[c]oc1N(C)C + C[S](=O)=O | 88.1 |
| C-C | methyl radical ([CH3]) + CN(C)c1oc(S(C)(=O)=O)cc1[C]=O | 84.5 |
| C-S | CC(=O)c1cc([S](=O)=O)oc1N(C)C + methyl radical ([CH3]) | 72.0 |
| C-N | C[N]c1oc(S(C)(=O)=O)cc1C(C)=O + methyl radical ([CH3]) | 63.3 |